Computed torsional profiles (gas phase, the rest relaxed at each angle, atoms numbered as in the SMILES, hydrogens last, machine-learned potential, ±0.1 kcal/mol):

**C[C@@H](C=O)c1ccccc1**

C1-C2-C5-C6 angle (degrees): energy (kcal/mol)
-150: 4.0
-120: 2.1
-90: 0.4
-60: 0.0
-30: 0.6
0: 1.7
30: 4.0
60: 2.1
90: 0.3
120: 0.0
150: 0.6
180: 1.7

**SC[C@@H]1CO1**

S1-C2-C3-C4 angle (degrees): energy (kcal/mol)
-150: 3.2
-120: 0.9
-90: 0.0
-60: 2.4
-30: 3.6
0: 1.2
30: 0.0
60: 2.5
90: 5.1
120: 2.7
150: 1.3
180: 2.8

**C=C=C[S@@](C)=O**

C2-C3-S4-C5 angle (degrees): energy (kcal/mol)
-150: 1.6
-120: 0.4
-90: 1.1
-60: 1.9
-30: 1.4
0: 0.7
30: 0.9
60: 1.3
90: 0.7
120: 0.0
150: 0.7
180: 2.2

**C#CCC(Cl)Cl**

C2-C3-C4-Cl5 angle (degrees): energy (kcal/mol)
-150: 1.3
-120: 3.8
-90: 1.6
-60: 0.0
-30: 3.2
0: 6.3
30: 3.2
60: 0.0
90: 1.6
120: 3.8
150: 1.3
180: 0.1

**C/[N+]([O-])=C/c1ccc(C#N)cc1**

N2-C4-C5-C6 angle (degrees): energy (kcal/mol)
-150: 1.2
-120: 4.8
-90: 6.8
-60: 4.6
-30: 1.1
0: 1.1
30: 1.1
60: 4.6
90: 6.8
120: 4.8
150: 1.2
180: 1.1